Electron affinities of radicals (calculated, gas phase, 298.15 K, machine-learned potential, ±0.4 kcal/mol):

radical,anion,electron affinity (kcal/mol)
[O]C1CCC(Cl)C1,[O-]C1CCC(Cl)C1,51.7
[O]CC1CCC(CO)C1,[O-]CC1CCC(CO)C1,48.0
[S]C1CCC(Cl)C1,[S-]C1CCC(Cl)C1,54.9